# Computed tautomeric equilibria (isolated molecules, 298.15 K, from a machine-learned potential, ±0.5 kcal/mol)

tautomer A: tautomer B, ΔH (A to B) (kcal/mol), ΔG (A to B) (kcal/mol), B at equilibrium (%)
- OCCCSC(O)=C[SiH3]: O=C(C[SiH3])SCCCO, -19.4, -19.1, >99
- C=CCNC(O)=CC(C)(C)C: C=CCNC(=O)CC(C)(C)C, -26.6, -26.7, >99
- C=CCN=C(O)CC(C)(C)C: C=CCNC(=O)CC(C)(C)C, -13.6, -14.1, >99